Electron affinities of radicals (calculated, isolated molecules, 298.15 K, ±0.02 eV)

radical	anion	electron affinity (eV)
CCc1c[nH]c([O])c1	CCc1c[nH]c([O-])c1	1.423
CCC1=C[N]C(O)=C1	CCc1c[n-]c(O)c1	1.766
N#C[C]1CCN([N+](=O)[O-])CC1	N#C[C-]1CCN([N+](=O)[O-])CC1	1.877